Bond strengths of FC=CCC1CC1, calculated (gas phase, 298.15 K, from a machine-learned potential, ±1.8 kJ/mol)

{"bond": "C-F", "radicals_formed": "[F] + [CH]=CCC1CC1", "bond_dissociation_enthalpy_kj_per_mol": 519.4}
{"bond": "C-C", "radicals_formed": "[CH]=CF + [CH2]C1CC1", "bond_dissociation_enthalpy_kj_per_mol": 425.2}
{"bond": "C-C", "radicals_formed": "[CH2]C=CF + [CH]1CC1", "bond_dissociation_enthalpy_kj_per_mol": 350.8}
{"bond": "C-H", "radicals_formed": "F[C]=CCC1CC1 + [H]", "bond_dissociation_enthalpy_kj_per_mol": 472.6}
{"bond": "C-H", "radicals_formed": "FC=[C]CC1CC1 + [H]", "bond_dissociation_enthalpy_kj_per_mol": 467.1}
{"bond": "C-H", "radicals_formed": "FC=C[CH]C1CC1 + [H]", "bond_dissociation_enthalpy_kj_per_mol": 354.9}
{"bond": "C-H", "radicals_formed": "FC=CC[C]1CC1 + [H]", "bond_dissociation_enthalpy_kj_per_mol": 446.3}
{"bond": "C-H", "radicals_formed": "FC=CCC1[CH]C1 + [H]", "bond_dissociation_enthalpy_kj_per_mol": 455.4}